# Bond dissociation enthalpies (calculated, isolated molecules, 298.15 K, some bonds left out, from a machine-learned potential, ±2 kJ/mol)

## CN(C)C1CCCC([N+](=O)[O-])N1

bond,radicals formed,bond dissociation enthalpy (kJ/mol)
C-H,CN(C)C1[CH]CCC([N+](=O)[O-])N1 + [H] (hydrogen atom),417.0
N-H,CN(C)C1CCCC([N+](=O)[O-])[N]1 + [H] (hydrogen atom),414.2
C-H,CN(C)C1C[CH]CC([N+](=O)[O-])N1 + [H] (hydrogen atom),413.9
C-H,[CH2]N(C)C1CCCC([N+](=O)[O-])N1 + [H] (hydrogen atom),403.9
C-H,CN(C)[C]1CCCC([N+](=O)[O-])N1 + [H] (hydrogen atom),383.3
C-N,[CH3] (methyl radical) + C[N]C1CCCC([N+](=O)[O-])N1,339.0
C-N,C[N]C + O=[N+]([O-])C1CCC[CH]N1,317.3
C-N,CN(C)C1CCC[CH]N1 + O=[N+][O-],246.1

## N#CCC(N)CCN

bond,radicals formed,bond dissociation enthalpy (kJ/mol)
C-C,[C]#N + [CH2]C(N)CCN,514.7
N-H,N#CCC([NH])CCN + [H] (hydrogen atom),428.7
C-H,N#CCC(N)[CH]CN + [H] (hydrogen atom),419.7
N-H,N#CCC(N)CC[NH] + [H] (hydrogen atom),417.9
C-H,N#C[CH]C(N)CCN + [H] (hydrogen atom),392.6
C-H,N#CCC(N)C[CH]N + [H] (hydrogen atom),383.8
C-H,N#CC[C](N)CCN + [H] (hydrogen atom),378.4
C-N,N#CC[CH]CCN + [NH2] (amino radical),365.5
C-N,[CH2]CC(N)CC#N + [NH2] (amino radical),360.8
C-C,N#CC[CH]N + [CH2]CN,353.7
C-C,[CH2]C(N)CC#N + [CH2]N,350.8
C-C,[CH2]C#N + N[CH]CCN,328.9

## CC(C)c1ccc2c(C(C)C)c[nH]c2c1

bond,radicals formed,bond dissociation enthalpy (kJ/mol)
C-H,CC(C)c1ccc2c(C(C)C)[c][nH]c2c1 + [H] (hydrogen atom),496.0
C-H,CC(C)c1[c]c2[nH]cc(C(C)C)c2cc1 + [H] (hydrogen atom),471.6
C-H,CC(C)c1[c]cc2c(C(C)C)c[nH]c2c1 + [H] (hydrogen atom),470.8
C-H,CC(C)c1c[c]c2c(C(C)C)c[nH]c2c1 + [H] (hydrogen atom),469.2
C-C,CC(C)c1ccc2[c]c[nH]c2c1 + C[CH]C (isopropyl radical),451.7
C-H,[CH2]C(C)c1c[nH]c2cc(C(C)C)ccc12 + [H] (hydrogen atom),425.4
C-H,[CH2]C(C)c1ccc2c(C(C)C)c[nH]c2c1 + [H] (hydrogen atom),423.7
C-C,C[CH]C (isopropyl radical) + CC(C)c1c[nH]c2c[c]ccc12,420.4
N-H,CC(C)C1=C[N]c2cc(C(C)C)ccc21 + [H] (hydrogen atom),373.5
C-H,C[C](C)c1c[nH]c2cc(C(C)C)ccc12 + [H] (hydrogen atom),363.8
C-H,C[C](C)c1ccc2c(C(C)C)c[nH]c2c1 + [H] (hydrogen atom),361.2
C-C,C[CH]c1c[nH]c2cc(C(C)C)ccc12 + [CH3] (methyl radical),318.5
C-C,[CH3] (methyl radical) + C[CH]c1ccc2c(C(C)C)c[nH]c2c1,317.5

## C#Cc1cccc(C=CCSC)c1

bond,radicals formed,bond dissociation enthalpy (kJ/mol)
C-C,[C]#C + CSCC=Cc1c[c]ccc1,584.1
C-H,[C]#Cc1cccc(C=CCSC)c1 + [H] (hydrogen atom),547.0
C-C,C#Cc1c[c]ccc1 + [CH]=CCSC,490.9
C-H,C#Cc1[c]ccc(C=CCSC)c1 + [H] (hydrogen atom),478.4
C-H,C#Cc1[c]c(C=CCSC)ccc1 + [H] (hydrogen atom),477.7
C-H,C#Cc1c[c]cc(C=CCSC)c1 + [H] (hydrogen atom),472.0
C-H,C#Cc1cc[c]c(C=CCSC)c1 + [H] (hydrogen atom),470.4
C-H,C#Cc1cccc(C=[C]CSC)c1 + [H] (hydrogen atom),457.3
C-H,C#Cc1cccc([C]=CCSC)c1 + [H] (hydrogen atom),436.6
C-C,[CH]=Cc1cccc(C#C)c1 + [CH2]SC,396.0
C-H,C#Cc1cccc(C=CCS[CH2])c1 + [H] (hydrogen atom),393.7
C-H,C#Cc1cccc(C=C[CH]SC)c1 + [H] (hydrogen atom),326.4
C-S,C#Cc1cccc(C=CC[S])c1 + [CH3] (methyl radical),313.8
C-S,C#Cc1cccc(C=C[CH2])c1 + C[S],231.1

## OCCc1ccc(-c2cccs2)o1

bond,radicals formed,bond dissociation enthalpy (kJ/mol)
C-C,OCCc1cc[c]o1 + [c]1cccs1,552.9
C-H,OCCc1[c]cc(-c2cccs2)o1 + [H] (hydrogen atom),502.8
C-H,OCCc1c[c]c(-c2cccs2)o1 + [H] (hydrogen atom),502.5
C-H,OCCc1ccc(-c2cc[c]s2)o1 + [H] (hydrogen atom),493.6
C-H,OCCc1ccc(-c2[c]ccs2)o1 + [H] (hydrogen atom),487.4
C-H,OCCc1ccc(-c2c[c]cs2)o1 + [H] (hydrogen atom),483.6
C-C,[CH2]CO + [c]1ccc(-c2cccs2)o1,476.7
O-H,[O]CCc1ccc(-c2cccs2)o1 + [H] (hydrogen atom),444.0
C-O,[OH] (hydroxyl radical) + [CH2]Cc1ccc(-c2cccs2)o1,401.2
C-H,O[CH]Cc1ccc(-c2cccs2)o1 + [H] (hydrogen atom),399.9
C-H,OC[CH]c1ccc(-c2cccs2)o1 + [H] (hydrogen atom),352.7
C-C,[CH2]O + [CH2]c1ccc(-c2cccs2)o1,293.7

## CSc1cc2cccc(C#N)c2[nH]1

bond,radicals formed,bond dissociation enthalpy (kJ/mol)
C-C,CSc1cc2ccc[c]c2[nH]1 + [C]#N,570.1
C-H,CSc1[c]c2cccc(C#N)c2[nH]1 + [H] (hydrogen atom),503.7
C-H,CSc1cc2cc[c]c(C#N)c2[nH]1 + [H] (hydrogen atom),480.4
C-H,CSc1cc2c[c]cc(C#N)c2[nH]1 + [H] (hydrogen atom),475.4
C-H,CSc1cc2[c]ccc(C#N)c2[nH]1 + [H] (hydrogen atom),474.4
C-H,[CH2]Sc1cc2cccc(C#N)c2[nH]1 + [H] (hydrogen atom),398.4
C-S,C[S] + N#Cc1cccc2c[c][nH]c12,390.9
N-H,CSC1=Cc2cccc(C#N)c2[N]1 + [H] (hydrogen atom),390.0
C-S,[CH3] (methyl radical) + N#Cc1cccc2cc([S])[nH]c12,253.8